Conformers (computed, isolated molecules, atoms numbered as in the SMILES, hydrogens last, ±0.1 kcal/mol):

c1cc(OC[C@@H]2CN[C@@H]3CCCC[C@H]3C2)ccn1

conformer: shape | ΔE (kcal/mol)
1: C2-C3-O4-C5 178°; C3-O4-C5-C6 -180°; O4-C5-C6-C7 -66° | 0.00
2: C2-C3-O4-C5 -12°; C3-O4-C5-C6 107°; O4-C5-C6-C7 -70° | 0.37
3: C2-C3-O4-C5 180°; C3-O4-C5-C6 179°; O4-C5-C6-C7 59° | 0.45
4: C2-C3-O4-C5 179°; C3-O4-C5-C6 -79°; O4-C5-C6-C7 -67° | 0.68
5: C2-C3-O4-C5 -4°; C3-O4-C5-C6 -78°; O4-C5-C6-C7 -65° | 0.73

c1cc(OC[C@@H]2CN[C@H]3CCCC[C@@H]3C2)ccn1

1: C2-C3-O4-C5 -4°; C3-O4-C5-C6 -78°; O4-C5-C6-C7 -57°; C5 on C6 equatorial; C10 on C9 equatorial; C13 on C14 equatorial; N8 on C9 equatorial; C15 on C14 equatorial | 0.00
2: C2-C3-O4-C5 -179°; C3-O4-C5-C6 179°; O4-C5-C6-C7 -62°; C5 on C6 equatorial; C10 on C9 equatorial; C13 on C14 equatorial; N8 on C9 equatorial; C15 on C14 equatorial | 0.06
3: C2-C3-O4-C5 -1°; C3-O4-C5-C6 -178°; O4-C5-C6-C7 -175°; C5 on C6 equatorial; C10 on C9 equatorial; C13 on C14 equatorial; N8 on C9 equatorial; C15 on C14 equatorial | 0.32
4: C2-C3-O4-C5 -2°; C3-O4-C5-C6 -180°; O4-C5-C6-C7 62°; C5 on C6 equatorial; C10 on C9 equatorial; C13 on C14 equatorial; N8 on C9 equatorial; C15 on C14 equatorial | 0.54
5: C2-C3-O4-C5 -6°; C3-O4-C5-C6 -76°; O4-C5-C6-C7 -58°; C5 on C6 equatorial; C10 on C9 equatorial; C13 on C14 equatorial; N8 on C9 equatorial; C15 on C14 equatorial | 0.83

c1cc(OC[C@@H]2CN[C@H]3CCCC[C@H]3C2)ccn1

1: C2-C3-O4-C5 0°; C3-O4-C5-C6 179°; O4-C5-C6-C7 62°; C5 on C6 equatorial; C10 on C9 equatorial; C13 on C14 axial; N8 on C9 axial; C15 on C14 equatorial | 0.00
2: C2-C3-O4-C5 -179°; C3-O4-C5-C6 179°; O4-C5-C6-C7 -62°; C5 on C6 equatorial; C10 on C9 equatorial; C13 on C14 axial; N8 on C9 axial; C15 on C14 equatorial | 0.68
3: C2-C3-O4-C5 179°; C3-O4-C5-C6 -177°; O4-C5-C6-C7 -175°; C5 on C6 equatorial; C10 on C9 equatorial; C13 on C14 axial; N8 on C9 axial; C15 on C14 equatorial | 0.98
4: C2-C3-O4-C5 -2°; C3-O4-C5-C6 -179°; O4-C5-C6-C7 62°; C5 on C6 equatorial; C10 on C9 equatorial; C13 on C14 axial; N8 on C9 axial; C15 on C14 equatorial | 1.21
5: C2-C3-O4-C5 173°; C3-O4-C5-C6 103°; O4-C5-C6-C7 -67°; C5 on C6 equatorial; C10 on C9 equatorial; C13 on C14 axial; N8 on C9 axial; C15 on C14 equatorial | 3.07

Clc1cncc(Cc2ccccc2)c1

1: C5-C6-C7-C8 114°; C6-C7-C8-C9 109° | 0.00
2: C5-C6-C7-C8 -50°; C6-C7-C8-C9 -61° | 0.41
3: C5-C6-C7-C8 68°; C6-C7-C8-C9 70° | 0.43
4: C5-C6-C7-C8 -18°; C6-C7-C8-C9 100° | 0.57
5: C5-C6-C7-C8 90°; C6-C7-C8-C9 179° | 0.61